Effects of one substituent, calculated (isolated molecules, 298.15 K, from a machine-learned potential, ±2 kJ/mol)

**Bond dissociation enthalpy**

{"substituent": "tert-butyl", "molecule": "CC(=O)CNC(=O)c1cccc(C(C)(C)C)c1", "product": "CC(=O)CNC(=O)c1[c]c(C(C)(C)C)ccc1 + [H]", "bond_dissociation_enthalpy_kj_per_mol": 459}
{"substituent": "acetyl", "molecule": "CC(=O)CNC(=O)c1cccc(C(C)=O)c1", "product": "CC(=O)CNC(=O)c1[c]c(C(C)=O)ccc1 + [H]", "bond_dissociation_enthalpy_kj_per_mol": 463}
{"substituent": "ethyl", "molecule": "CCc1cccc(C(=O)NCC(C)=O)c1", "product": "CCc1[c]c(C(=O)NCC(C)=O)ccc1 + [H]", "bond_dissociation_enthalpy_kj_per_mol": 465}
{"substituent": "carboxy", "molecule": "CC(=O)CNC(=O)c1cccc(C(=O)O)c1", "product": "CC(=O)CNC(=O)c1[c]c(C(=O)O)ccc1 + [H]", "bond_dissociation_enthalpy_kj_per_mol": 470}
{"substituent": "ethynyl", "molecule": "C#Cc1cccc(C(=O)NCC(C)=O)c1", "product": "C#Cc1[c]c(C(=O)NCC(C)=O)ccc1 + [H]", "bond_dissociation_enthalpy_kj_per_mol": 471}

**Deprotonation enthalpy**

{"substituent": "carboxy", "molecule": "O=C(O)NC(C(=O)O)c1ccco1", "product": "O=C(O)N[C-](C(=O)O)c1ccco1", "deprotonation_enthalpy_kj_per_mol": 1414}
{"substituent": "4-pyridyl", "molecule": "O=C(O)C(Nc1ccncc1)c1ccco1", "product": "O=C(O)[C-](Nc1ccncc1)c1ccco1", "deprotonation_enthalpy_kj_per_mol": 1418}
{"substituent": "methoxymethyl", "molecule": "COCNC(C(=O)O)c1ccco1", "product": "COCN[C-](C(=O)O)c1ccco1", "deprotonation_enthalpy_kj_per_mol": 1455}
{"substituent": "cyclopropyl", "molecule": "O=C(O)C(NC1CC1)c1ccco1", "product": "O=C(O)[C-](NC1CC1)c1ccco1", "deprotonation_enthalpy_kj_per_mol": 1459}
{"substituent": "H", "molecule": "NC(C(=O)O)c1ccco1", "product": "N[C-](C(=O)O)c1ccco1", "deprotonation_enthalpy_kj_per_mol": 1464}

**Proton affinity**

{"substituent": "cyano", "molecule": "C=CC1CN(C#N)CCO1", "product": "C=CC1CN(C#N)CC[OH+]1", "proton_affinity_kj_per_mol": 785}
{"substituent": "ethynyl", "molecule": "C#CN1CCOC(C=C)C1", "product": "C#CN1CC[OH+]C(C=C)C1", "proton_affinity_kj_per_mol": 814}
{"substituent": "mercapto", "molecule": "C=CC1CN(S)CCO1", "product": "C=CC1CN(S)CC[OH+]1", "proton_affinity_kj_per_mol": 817}
{"substituent": "aminomethyl", "molecule": "C=CC1CN(CN)CCO1", "product": "C=CC1CN(CN)CC[OH+]1", "proton_affinity_kj_per_mol": 844}
{"substituent": "isopropyl", "molecule": "C=CC1CN(C(C)C)CCO1", "product": "C=CC1CN(C(C)C)CC[OH+]1", "proton_affinity_kj_per_mol": 844}